Enthalpies of homolysis (computed, isolated molecules, 298.15 K, ±0.5 kcal/mol)

**Cc1cncc(CO)c1**

| bond | radicals formed | enthalpy of homolysis (kcal/mol) |
| --- | --- | --- |
| C-O | [CH2]c1cncc(C)c1 + hydroxyl radical, [OH] | 81.4 |
| C-H | Cc1cncc([CH]O)c1 + hydrogen atom, [H] | 83.1 |
| C-H | [CH2]c1cncc(CO)c1 + hydrogen atom, [H] | 90.0 |
| C-C | Cc1c[c]cnc1 + [CH2]O | 99.3 |
| C-C | methyl radical, [CH3] + OCc1c[c]cnc1 | 103.8 |
| O-H | Cc1cncc(C[O])c1 + hydrogen atom, [H] | 105.2 |
| C-H | Cc1[c]ncc(CO)c1 + hydrogen atom, [H] | 106.8 |
| C-H | Cc1cn[c]c(CO)c1 + hydrogen atom, [H] | 107.0 |
| C-H | Cc1[c]c(CO)cnc1 + hydrogen atom, [H] | 112.4 |

**Cc1cncc(Cc2ccccc2)c1**

| bond | radicals formed | enthalpy of homolysis (kcal/mol) |
| --- | --- | --- |
| C-H | Cc1cncc([CH]c2ccccc2)c1 + hydrogen atom, [H] | 83.1 |
| C-H | [CH2]c1cncc(Cc2ccccc2)c1 + hydrogen atom, [H] | 89.9 |
| C-C | [CH2]c1cncc(C)c1 + phenyl radical, [c]1ccccc1 | 90.8 |
| C-C | Cc1c[c]cnc1 + benzyl radical, [CH2]c1ccccc1 | 91.1 |
| C-C | methyl radical, [CH3] + [c]1cncc(Cc2ccccc2)c1 | 103.7 |
| C-H | Cc1[c]ncc(Cc2ccccc2)c1 + hydrogen atom, [H] | 106.9 |
| C-H | Cc1cn[c]c(Cc2ccccc2)c1 + hydrogen atom, [H] | 107.0 |
| C-H | Cc1[c]c(Cc2ccccc2)cnc1 + hydrogen atom, [H] | 112.0 |
| C-H | Cc1cncc(Cc2c[c]ccc2)c1 + hydrogen atom, [H] | 112.6 |
| C-H | Cc1cncc(Cc2[c]cccc2)c1 + hydrogen atom, [H] | 112.6 |
| C-H | Cc1cncc(Cc2cc[c]cc2)c1 + hydrogen atom, [H] | 112.9 |